## Proton affinities, computed (gas phase, 298.15 K, machine-learned potential, ±0.6 kcal/mol)

### Oc1cccc(F)c1OC1CCC2CCC2OC1

ion formed,atom,proton affinity (kcal/mol)
Oc1cccc(F)c1OC1CCC2CCC2[OH+]C1,O,208.0

### Oc1ccccc1C(O)C1CCC(C(F)F)C1

ion formed,atom,proton affinity (kcal/mol)
Oc1ccccc1C([OH2+])C1CCC(C(F)F)C1,O,207.1